# Computed electron affinities of radicals (gas phase, 298.15 K, from a machine-learned potential, ±0.02 eV)

radical	anion	electron affinity (eV)
CC(=CN(C)C)C[O]	CC(=CN(C)C)C[O-]	1.925